Computed positions (Å), relaxed positions (Å), forces (eV/Å, ±0.009) and work on the way back, half of force times distance (eV), distorted molecules. Atoms in the order of the SMILES, hydrogens last

## OCC[C@@H]1C[C@H]1Br

{"atoms": ["O", "C", "C", "C", "C", "C", "Br", "H", "H", "H", "H", "H", "H", "H", "H", "H"],
 "positions": [[1.936, 0.841, 0.921], [1.09, -0.121, 1.655], [0.179, -0.847, 0.665], [-0.718, 0.041, -0.093], [-1.342, -0.34, -1.431], [-0.286, 0.665, -1.313], [-0.733, 2.437, -1.726], [1.517, 1.44, 0.485], [0.408, 0.431, 2.374], [1.676, -0.833, 2.098], [0.837, -1.496, -0.096], [-0.426, -1.659, 1.272], [-1.401, 0.659, 0.524], [-2.296, -0.151, -1.656], [-1.105, -1.412, -1.837], [0.652, 0.354, -1.743]],
 "relaxed_positions": [[1.918, 0.815, 0.938], [1.074, -0.107, 1.606], [0.194, -0.899, 0.651], [-0.754, -0.01, -0.108], [-1.328, -0.43, -1.44], [-0.286, 0.637, -1.374], [-0.758, 2.454, -1.727], [1.366, 1.488, 0.532], [0.451, 0.406, 2.344], [1.739, -0.779, 2.145], [0.828, -1.444, -0.052], [-0.37, -1.64, 1.222], [-1.415, 0.596, 0.5], [-2.339, -0.124, -1.663], [-1.028, -1.383, -1.85], [0.71, 0.422, -1.725]],
 "forces": [[4.306, -7.123, 5.438], [-2.488, 3.372, -2.585], [0.79, -3.486, 0.034], [-2.031, 0.287, 1.314], [3.152, -4.24, 0.344], [0.925, 0.103, -1.966], [-0.012, 0.824, -0.059], [-4.703, 5.548, -3.939], [1.067, -0.615, -0.471], [1.808, -1.172, 1.338], [-1.248, 1.436, 1.563], [0.959, 1.545, -1.121], [0.526, -0.369, -0.329], [-3.401, 1.386, -0.449], [0.082, 2.19, 0.75], [0.267, 0.316, 0.14]],
 "work": [[0.1], [0.107], [0.096], [0.019], [0.211], [0.059], [0.007], [0.396], [0.038], [0.057], [0.077], [0.07], [0.012], [0.093], [0.03], [0.02]]}

Sum of the work: 1.392 eV. Energy above the relaxed shape: 1.379 eV

## C=CCCC(=N)COC

{"atoms": ["C", "C", "C", "C", "C", "N", "C", "O", "C", "H", "H", "H", "H", "H", "H", "H", "H", "H", "H", "H", "H", "H"],
 "positions": [[-2.595, -0.343, 0.737], [-2.039, -0.963, -0.303], [-1.063, -2.092, -0.189], [0.341, -1.71, -0.681], [0.957, -0.655, 0.201], [1.375, -0.97, 1.358], [0.997, 0.738, -0.366], [1.552, 1.622, 0.568], [1.514, 2.887, 0.016], [-2.369, -0.646, 1.751], [-3.288, 0.475, 0.603], [-2.283, -0.631, -1.308], [-0.987, -2.413, 0.85], [-1.418, -2.941, -0.777], [0.98, -2.591, -0.657], [0.29, -1.358, -1.715], [1.731, -0.136, 1.825], [-0.027, 1.035, -0.63], [1.585, 0.729, -1.294], [2.017, 3.564, 0.862], [2.14, 3.034, -0.83], [0.542, 3.303, -0.097]],
 "relaxed_positions": [[-2.595, -0.343, 0.737], [-2.039, -0.963, -0.303], [-1.063, -2.092, -0.189], [0.341, -1.71, -0.681], [0.957, -0.655, 0.201], [1.375, -0.97, 1.358], [0.997, 0.738, -0.366], [1.552, 1.622, 0.568], [1.559, 2.949, 0.092], [-2.369, -0.646, 1.751], [-3.288, 0.475, 0.603], [-2.283, -0.631, -1.308], [-0.987, -2.413, 0.85], [-1.418, -2.941, -0.777], [0.98, -2.591, -0.657], [0.29, -1.358, -1.715], [1.731, -0.136, 1.825], [-0.027, 1.035, -0.63], [1.585, 0.729, -1.294], [2.017, 3.564, 0.862], [2.14, 3.034, -0.83], [0.542, 3.303, -0.097]],
 "forces": [[-0.003, -0.005, 0.004], [-0.002, 0.005, -0.004], [0.002, -0.005, 0.008], [-0.022, 0.0, 0.008], [-0.022, -0.059, -0.057], [-0.001, 0.026, -0.001], [-0.053, -0.62, 0.086], [-0.389, -0.708, -0.581], [2.22, 2.791, 3.815], [0.003, 0.003, 0.001], [-0.001, 0.003, -0.002], [0.002, -0.004, 0.002], [0.002, 0.001, -0.01], [0.002, -0.004, -0.005], [0.006, -0.01, -0.005], [-0.001, 0.0, 0.004], [0.007, -0.008, 0.015], [0.006, 0.007, 0.013], [0.001, 0.004, 0.023], [-1.022, -1.16, -1.792], [0.316, -0.241, -1.075], [-1.052, -0.016, -0.449]],
 "work": [[0.0], [0.0], [0.0], [0.0], [0.0], [0.0], [0.0], [0.0], [0.281], [0.0], [0.0], [0.0], [0.0], [0.0], [0.0], [0.0], [0.0], [0.0], [0.0], [0.0], [0.0], [0.0]]}

Sum of the work: 0.281 eV. Energy above the relaxed shape: 0.307 eV